Tautomeric equilibria, calculated (isolated molecules, 298.15 K, ±1.5 kJ/mol):

tautomer A: tautomer B | ΔH (A to B) (kJ/mol) | ΔG (A to B) (kJ/mol)
N#CCN=CCC(N)=O: N#CCN=CCC(=N)O | 53 | 53
N#CCN=CCC(N)=O: N#CCNC=CC(=N)O | 46 | 48
N#CCN=CCC(N)=O: N#CCN=CC=C(N)O | 20 | 24
N#CCN=CCC(N)=O: N#CCNC=CC(N)=O | -19 | -18
NC(=O)CC=NCCO: NC(O)=CC=NCCO | 57 | 56
NC(=O)CC=NCCO: NC(=O)C=CNCCO | -15 | -15
NC(=O)CC=NCCO: N=C(O)C=CNCCO | 48 | 49
NC(=O)CC=NCCO: N=C(O)CC=NCCO | 53 | 53
NC(=O)CC=NCCl: N=C(O)C=CNCCl | 30 | 32
NC(=O)CC=NCCl: NC(O)=CC=NCCl | 18 | 21
NC(=O)CC=NCCl: NC(=O)C=CNCCl | -32 | -32
NC(=O)CC=NCCl: N=C(O)CC=NCCl | 55 | 55
NC(=O)CC=NCF: N=C(O)CC=NCF | 54 | 53
NC(=O)CC=NCF: NC(=O)C=CNCF | -26 | -27
NC(=O)CC=NCF: NC(O)=CC=NCF | 28 | 32
NC(=O)CC=NCF: N=C(O)C=CNCF | 42 | 42
NC(=O)CC=NCO: N=C(O)C=CNCO | 33 | 35
NC(=O)CC=NCO: N=C(O)CC=NCO | 54 | 54
NC(=O)CC=NCO: NC(O)=CC=NCO | 23 | 26
NC(=O)CC=NCO: NC(=O)C=CNCO | -28 | -27
NC(=O)CC=NCS: NC(=O)C=CNCS | -21 | -20
NC(=O)CC=NCS: N=C(O)CC=NCS | 51 | 54
NC(=O)CC=NCS: NC(O)=CC=NCS | 24 | 28
NC(=O)CC=NCS: N=C(O)C=CNCS | 45 | 47
NCC=NCC(N)=O: N=C(O)CN=CCN | 51 | 53
NCC=NCC(N)=O: NCC=NC=C(N)O | 66 | 69
NCN=CCC=O: NCNC=CC=O | -39 | -36
NCN=CC[N+](=O)[O-]: NCNC=C[N+](=O)[O-] | -26 | -23
NCN=CC[N+](=O)[O-]: NCNC=C=[N+]([O-])O | 158 | 158
NCN=CC[N+](=O)[O-]: NCN=CC=[N+]([O-])O | 15 | 20
O=C(O)CC=NCF: O=C(O)C=CNCF | -33 | -32
O=C(O)CC=NCF: OC(O)=CC=NCF | 33 | 35
O=C(O)CC=NCS: O=C(O)C=CNCS | -29 | -27
O=C(O)CC=NCS: OC(O)=CC=NCS | 28 | 31
O=C(O)CN=CCBr: OC(O)=CN=CCBr | 59 | 60